**Heats of reaction (computed, gas phase, 298.15 K, from a machine-learned potential, ±3 kJ/mol)**

reaction: reaction enthalpy (kJ/mol)
- NC(=O)C1CCCO1 + chlorine (ClCl) → NC(=O)C1OCCC1Cl + hydrogen chloride (Cl): -124